Distorted molecules, computed forces (nN, ±0.014) and positions (pm). Atoms in the order of the SMILES, hydrogens last

**C=CCC[C@@H](O)CO**

Energy above the relaxed shape: 121 zJ

{"atoms": ["C", "C", "C", "C", "C", "O", "C", "O", "H", "H", "H", "H", "H", "H", "H", "H", "H", "H", "H", "H"],
 "forces": [[-0.563, 2.213, 2.648], [0.197, 0.836, -2.379], [-2.071, 4.946, -4.474], [-2.402, -3.007, 0.293], [0.045, 2.083, 1.101], [-2.227, -3.1, -2.194], [4.453, 1.301, 2.234], [0.847, -6.405, -1.846], [0.798, -2.51, -0.093], [-0.22, 0.839, -0.142], [0.545, -2.274, 0.834], [0.394, -0.523, 0.101], [1.669, -2.384, 3.843], [0.076, 0.758, 0.029], [0.367, 0.295, -0.26], [-0.174, -0.258, -0.801], [2.078, 0.979, 1.105], [-1.32, 1.088, -2.528], [-1.307, -0.175, 0.657], [-1.186, 5.303, 1.872]],
 "positions": [[129.4, 212.7, 140.3], [124.2, 168.1, 16.9], [167.4, 27.6, -23.2], [56.0, -43.6, -94.1], [-64.1, -79.4, -1.4], [-140.2, 41.5, 31.7], [-167.7, -178.2, -63.4], [-276.4, -195.9, 19.6], [99.7, 319.7, 162.9], [160.3, 144.9, 220.7], [93.8, 245.7, -59.7], [248.3, 44.2, -94.4], [200.1, -24.5, 57.5], [90.9, -140.8, -134.4], [12.8, 13.1, -176.2], [-26.8, -118.6, 95.5], [-93.7, 108.6, 76.9], [-190.5, -140.6, -158.3], [-107.5, -269.1, -81.1], [-303.6, -117.8, 55.7]]}

**CC(=O)N/C=C/[C@@H]1C[C@@H]1c1ccc([N+](=O)[O-])cc1**

Energy above the relaxed shape: 178 zJ

{"atoms": ["C", "C", "O", "N", "C", "C", "C", "C", "C", "C", "C", "C", "C", "N", "O", "O", "C", "C", "H", "H", "H", "H", "H", "H", "H", "H", "H", "H", "H", "H", "H", "H"],
 "forces": [[0.017, -0.025, 0.009], [0.043, 0.02, -0.01], [-0.022, -0.034, 0.018], [-0.093, -0.011, 0.015], [0.068, 0.029, -0.004], [0.003, 0.051, 0.01], [-0.052, -0.187, -0.213], [0.37, 0.141, 0.087], [-3.437, 0.192, -0.65], [21.685, -7.428, 4.569], [-13.323, 5.746, -2.631], [-1.375, -1.726, -0.831], [-1.03, 1.306, 0.008], [-0.167, 0.035, -0.033], [0.019, -0.022, -0.002], [0.053, 0.018, 0.02], [1.791, -0.114, 0.498], [-3.737, 1.723, -0.625], [-0.002, -0.002, -0.004], [-0.009, 0.023, 0.008], [-0.002, 0.004, -0.019], [0.008, 0.009, 0.0], [0.007, -0.026, 0.015], [-0.011, -0.015, 0.015], [0.044, 0.033, 0.039], [-0.013, -0.014, -0.033], [-0.035, 0.072, 0.052], [-0.398, -0.394, -0.361], [-0.3, 0.133, -0.045], [0.005, -0.083, -0.011], [-0.047, -0.08, -0.038], [-0.057, 0.628, 0.15]],
 "positions": [[-336.4, 182.0, 289.7], [-213.7, 220.5, 211.1], [-208.8, 319.3, 140.6], [-107.8, 133.8, 222.7], [10.6, 151.7, 151.8], [112.5, 65.5, 153.1], [236.6, 84.3, 75.1], [239.6, 167.0, -49.4], [253.0, 17.9, -62.2], [131.0, -63.0, -121.8], [17.2, -23.1, -145.9], [-79.7, -109.4, -195.3], [-46.1, -241.9, -217.6], [-148.1, -333.3, -269.5], [-260.2, -288.5, -288.8], [-115.2, -449.3, -290.1], [81.4, -290.4, -192.9], [176.7, -202.8, -143.3], [-404.0, 127.3, 224.2], [-386.5, 272.4, 322.3], [-313.2, 119.5, 375.8], [-118.2, 52.3, 280.4], [11.9, 243.5, 94.8], [105.6, -24.8, 213.0], [327.6, 83.4, 133.5], [147.2, 211.9, -82.6], [327.6, 226.5, -69.0], [352.8, -18.9, -81.6], [-9.1, 80.2, -129.4], [-179.8, -75.2, -216.8], [104.0, -394.0, -212.2], [276.6, -239.1, -123.2]]}

**CC[C@@H](C=O)CF**

Energy above the relaxed shape: 503 zJ

{"atoms": ["C", "C", "C", "C", "O", "C", "F", "H", "H", "H", "H", "H", "H", "H", "H", "H"],
 "forces": [[5.946, 3.92, 1.852], [-1.324, 2.432, 5.739], [3.277, 4.909, 1.383], [8.06, -5.233, 21.027], [-1.569, 0.015, -2.654], [9.149, 1.399, -4.302], [-3.358, -0.265, -2.1], [0.497, -0.223, -0.789], [-2.927, -4.263, -1.327], [-2.433, 0.137, -1.034], [0.152, -1.871, 1.303], [-2.106, -0.062, -3.711], [0.897, -5.447, -2.153], [-7.033, 5.147, -17.14], [-1.88, 0.18, -0.867], [-5.347, -0.774, 4.773]],
 "positions": [[120.9, -58.4, -99.8], [47.7, 68.7, -74.9], [-78.8, 55.2, 30.2], [-172.4, -39.2, -43.4], [-185.6, -147.3, 12.4], [-32.2, -9.4, 165.0], [75.2, 69.2, 237.6], [193.7, -29.4, -174.7], [65.1, -129.9, -143.9], [191.4, -90.8, -16.9], [111.2, 155.2, -43.6], [14.5, 121.6, -157.8], [-114.1, 174.0, 62.7], [-200.5, -7.3, -122.2], [32.0, -98.9, 155.5], [-105.3, -23.1, 229.5]]}

**F/C=C/[C@@H]1C[C@H]1C(F)(F)F**

Energy above the relaxed shape: 561 zJ

{"atoms": ["F", "C", "C", "C", "C", "C", "C", "F", "F", "F", "H", "H", "H", "H", "H", "H"],
 "forces": [[-22.191, 3.206, 4.823], [31.297, -6.3, -3.529], [-6.571, 4.012, 0.967], [-5.854, 0.08, -10.298], [-6.3, -6.678, 1.671], [-1.56, 11.072, 4.732], [2.084, 2.415, -2.819], [0.84, -4.979, 2.475], [2.096, -1.573, 0.292], [-0.891, -2.127, -0.727], [-2.526, -1.427, -0.039], [2.239, 0.358, -0.66], [2.631, -0.981, 4.536], [8.35, 1.999, 1.483], [-2.311, 2.043, -2.1], [-1.334, -1.117, -0.805]],
 "positions": [[-329.0, 173.5, 66.2], [-220.8, 153.3, 37.9], [-140.0, 35.9, 71.7], [10.3, 17.0, 70.1], [84.4, 78.1, -48.1], [51.3, -75.3, -59.2], [151.5, -169.1, -34.5], [89.1, -276.8, -3.1], [211.3, -187.5, -154.5], [244.6, -125.0, 54.6], [-151.6, 241.1, 8.2], [-211.7, -38.3, 118.4], [58.6, -0.8, 156.0], [175.0, 107.6, -30.2], [35.6, 137.3, -115.9], [-24.4, -93.6, -129.3]]}

**C#CC[C@@H]1C(=O)NC(=O)[C@H]1SC**

Energy above the relaxed shape: 60 zJ

{"atoms": ["C", "C", "C", "C", "C", "O", "N", "C", "O", "C", "S", "C", "H", "H", "H", "H", "H", "H", "H", "H", "H"],
 "forces": [[-4.426, -0.905, -7.458], [1.419, 0.113, 3.302], [1.902, 0.558, 1.748], [0.922, -1.178, -0.251], [2.499, -1.801, 0.238], [-0.961, 0.269, 0.48], [1.306, 3.557, -4.765], [-1.179, -1.567, -0.162], [0.068, 1.057, -0.311], [-0.685, 0.417, 2.178], [0.548, -1.428, -0.704], [-2.185, -0.385, 0.781], [2.049, 0.442, 3.23], [-0.545, 0.82, -0.256], [-0.477, -0.043, -0.315], [-0.137, -0.029, -0.272], [-1.521, -1.72, 3.523], [0.055, 0.533, -0.208], [1.457, 0.825, -0.22], [-0.078, 0.191, -0.727], [-0.031, 0.276, 0.166]],
 "positions": [[95.1, 247.2, 185.7], [32.2, 235.6, 79.6], [-49.9, 211.5, -43.2], [-96.3, 68.1, -51.4], [-191.8, 34.5, 62.8], [-296.0, 87.8, 84.9], [-132.0, -71.1, 136.5], [-5.5, -107.7, 90.3], [61.5, -194.4, 142.1], [20.2, -34.9, -43.3], [12.3, -145.4, -182.0], [160.3, -251.8, -153.2], [149.2, 257.2, 270.4], [-137.0, 274.0, -38.8], [13.7, 237.6, -127.8], [-152.0, 55.3, -143.8], [-173.1, -105.5, 215.9], [119.4, 8.6, -35.5], [245.7, -189.3, -150.7], [150.8, -303.2, -56.5], [164.7, -323.2, -235.5]]}

**CC#CCC(=O)CC(F)(F)F**

Energy above the relaxed shape: 130 zJ

{"atoms": ["C", "C", "C", "C", "C", "O", "C", "C", "F", "F", "F", "H", "H", "H", "H", "H", "H", "H"],
 "forces": [[-1.848, -0.395, -3.927], [-1.043, -0.958, -5.958], [2.825, 3.228, 12.748], [-2.343, 2.28, -3.274], [-5.945, -8.806, -4.698], [5.514, 6.717, 4.511], [-1.105, -2.163, 1.89], [3.315, 2.191, -1.012], [-0.086, -0.586, -0.267], [-0.946, 0.129, 0.23], [-0.164, -0.341, 0.593], [0.199, 0.242, -0.008], [0.908, 0.256, 0.614], [0.162, -1.311, -0.072], [0.922, -0.352, -0.255], [-0.274, -0.864, 0.615], [0.054, 0.49, -1.477], [-0.147, 0.246, -0.254]],
 "positions": [[64.6, -133.0, -299.6], [83.5, -100.0, -165.0], [101.9, -75.3, -53.7], [132.7, -33.3, 91.2], [74.2, 112.9, 123.2], [133.7, 192.6, 178.7], [-73.9, 137.1, 83.7], [-177.9, 45.6, 160.3], [-302.2, 83.5, 133.2], [-158.6, -82.1, 124.9], [-161.0, 55.0, 291.8], [149.3, -109.1, -362.7], [-26.3, -88.7, -345.2], [45.9, -237.8, -309.8], [236.9, -26.7, 115.2], [82.0, -98.5, 159.2], [-90.3, 105.5, -16.9], [-98.3, 240.4, 104.1]]}